# Conformers of C=CO[C@@H](/C=C\C)C(=C)C, computed (isolated molecules, atoms numbered as in the SMILES, hydrogens last, machine-learned potential, ±0.1 kcal/mol)

| conformer | shape | energy above the lowest (kcal/mol) |
| --- | --- | --- |
| 1 | C1-C2-O3-C4 6°; C2-O3-C4-C5 160°; O3-C4-C5-C6 -135°; O3-C4-C8-C9 -16° | 0.00 |
| 2 | C1-C2-O3-C4 2°; C2-O3-C4-C5 166°; O3-C4-C5-C6 -149°; O3-C4-C8-C9 139° | 0.08 |
| 3 | C1-C2-O3-C4 171°; C2-O3-C4-C5 171°; O3-C4-C5-C6 -152°; O3-C4-C8-C9 124° | 0.81 |
| 4 | C1-C2-O3-C4 -4°; C2-O3-C4-C5 74°; O3-C4-C5-C6 23°; O3-C4-C8-C9 127° | 1.07 |
| 5 | C1-C2-O3-C4 -172°; C2-O3-C4-C5 68°; O3-C4-C5-C6 -143°; O3-C4-C8-C9 125° | 1.52 |